Reaction enthalpies from bond strengths (computed, gas phase, 298.15 K, bond dissociation enthalpies in kJ/mol, ±2 kJ/mol)

C1=C(C2CCC2)CC1 + O -> OC1=CCC1 + C1CCC1; broken C-C in C1=C(C2CCC2)CC1 439.1, O-H in O 496.4; formed C-O in OC1=CCC1 475.0, C-H in C1CCC1 417.6; ΔH 935.5 - 892.6 = 42.9 kJ/mol

C1=C(C2CO2)CC1 + BrBr -> BrC1CO1 + BrC1=CCC1; broken C-C in C1=C(C2CO2)CC1 456.7, Br-Br in BrBr 192.5; formed C-Br in BrC1CO1 310.6, C-Br in BrC1=CCC1 351.1; ΔH 649.2 - 661.7 = -12.5 kJ/mol